# Calculated conformers (gas phase, atoms numbered as in the SMILES, hydrogens last, ±0.1 kcal/mol)

## NC(=O)[C@H](Cl)CC1CC1

conformer,shape,energy above the lowest (kcal/mol)
1,H10-N1-C2-O3 178°; N1-C2-C4-Cl5 8°; C2-C4-C6-C7 63°; C4-C6-C7-C8 -85°,0.00
2,H10-N1-C2-O3 173°; N1-C2-C4-Cl5 13°; C2-C4-C6-C7 -170°; C4-C6-C7-C8 149°,0.29
3,H10-N1-C2-O3 167°; N1-C2-C4-Cl5 34°; C2-C4-C6-C7 -63°; C4-C6-C7-C8 -152°,1.22

## NC(=O)[C@H](Cl)CC=O

conformer,shape,energy above the lowest (kcal/mol)
1,H9-N1-C2-O3 -12°; N1-C2-C4-Cl5 -11°; C2-C4-C6-C7 59°; C4-C6-C7-O8 -6°,0.00
2,H9-N1-C2-O3 0°; N1-C2-C4-Cl5 -11°; C2-C4-C6-C7 -158°; C4-C6-C7-O8 10°,0.05
3,H9-N1-C2-O3 -6°; N1-C2-C4-Cl5 -42°; C2-C4-C6-C7 -68°; C4-C6-C7-O8 -46°,0.48

## NC(=O)[C@H](Cl)Cc1ccccc1

conformer,shape,energy above the lowest (kcal/mol)
1,H13-N1-C2-O3 -3°; N1-C2-C4-Cl5 7°; C2-C4-C6-C7 62°; C4-C6-C7-C8 95°,0.00
2,H13-N1-C2-O3 174°; N1-C2-C4-Cl5 13°; C2-C4-C6-C7 -168°; C4-C6-C7-C8 -102°,0.76
3,H13-N1-C2-O3 -165°; N1-C2-C4-Cl5 -82°; C2-C4-C6-C7 -73°; C4-C6-C7-C8 -85°,2.02

## NC(=O)C[C@H](N)Cl

conformer,shape,energy above the lowest (kcal/mol)
1,H8-N1-C2-O3 10°; N1-C2-C4-C5 126°; C2-C4-C5-N6 64°; C4-C5-N6-H13 -49°; hydrogen bond N6-H···O3 2.11 Å,0.00
2,H8-N1-C2-O3 -173°; N1-C2-C4-C5 31°; C2-C4-C5-N6 -70°; C4-C5-N6-H13 -61°; hydrogen bond N1-H···N6 2.11 Å,0.73
3,H8-N1-C2-O3 -11°; N1-C2-C4-C5 -127°; C2-C4-C5-N6 -171°; C4-C5-N6-H13 -60°,1.48
4,H8-N1-C2-O3 169°; N1-C2-C4-C5 132°; C2-C4-C5-N6 -70°; C4-C5-N6-H13 -65°,2.06
5,H8-N1-C2-O3 177°; N1-C2-C4-C5 179°; C2-C4-C5-N6 -66°; C4-C5-N6-H13 67°; hydrogen bond N6-H···O3 2.24 Å,3.87

## N[C@H](Cl)CC(=O)O

conformer,shape,energy above the lowest (kcal/mol)
1,H8-N1-C2-Cl3 64°; N1-C2-C4-C5 60°; C2-C4-C5-O6 -26°; C4-C5-O7-H13 178°; hydrogen bond N1-H···O6 2.15 Å,0.00
2,H8-N1-C2-Cl3 61°; N1-C2-C4-C5 -169°; C2-C4-C5-O6 33°; C4-C5-O7-H13 -178°,1.07
3,H8-N1-C2-Cl3 -61°; N1-C2-C4-C5 -59°; C2-C4-C5-O6 125°; C4-C5-O7-H13 179°,1.16
4,H8-N1-C2-Cl3 58°; N1-C2-C4-C5 -69°; C2-C4-C5-O6 -41°; C4-C5-O7-H13 178°,1.18
5,H8-N1-C2-Cl3 61°; N1-C2-C4-C5 -178°; C2-C4-C5-O6 -134°; C4-C5-O7-H13 -180°,1.51

## N[C@H](Cl)Cc1ccco1

conformer,shape,energy above the lowest (kcal/mol)
1,H10-N1-C2-Cl3 69°; N1-C2-C4-C5 62°; C2-C4-C5-C6 103°,0.00
2,H10-N1-C2-Cl3 -59°; N1-C2-C4-C5 -174°; C2-C4-C5-C6 -119°,0.27
3,H10-N1-C2-Cl3 -61°; N1-C2-C4-C5 -65°; C2-C4-C5-C6 119°,0.54
4,H10-N1-C2-Cl3 -58°; N1-C2-C4-C5 -60°; C2-C4-C5-C6 -88°,0.79
5,H10-N1-C2-Cl3 -58°; N1-C2-C4-C5 -175°; C2-C4-C5-C6 81°,1.36